One bond to hydrogen stretched or pressed, calculated positions (Å) and forces (eV/Å, ±0.009). Atoms in the order of the SMILES, hydrogens last

molecule                              bond     relaxed length (Å)  length (Å)  force on H, away from its neighbour (eV/Å)  energy above the relaxed shape (eV)
COC(=O)[SiH2]CCF                      C1–H9    1.088               1.305       -4.006                                      0.536
COc1ccc([C@H](O)[C@@H](O)C[SiH3])cc1  C4–H18   1.081               0.993       3.948                                       0.158
NC(=O)[C@H](N)C[SiH3]                 Si7–H16  1.482               1.631       -1.908                                      0.158
CO[SiH2]CO                            O5–H13   0.960               1.057       -3.498                                      0.187
CO[C@H](Cc1ccc(C(F)(F)F)cc1)N=O       C1–H17   1.092               1.419       -4.309                                      0.961
C#Cc1cc(CCO)on1                       C7–H15   1.093               1.312       -3.786                                      0.511

COC(=O)[SiH2]CCF

{"atoms": ["C", "O", "C", "O", "Si", "C", "C", "F", "H", "H", "H", "H", "H", "H", "H", "H", "H"],
 "positions": [[-1.443, -0.748, 2.792], [-1.554, -0.116, 1.508], [-0.386, 0.104, 0.88], [0.684, -0.211, 1.352], [-0.579, 0.99, -0.804], [1.061, 0.833, -1.688], [1.547, -0.594, -1.816], [0.532, -1.385, -2.357], [-0.73, -0.009, 3.597], [-2.459, -0.849, 3.156], [-0.97, -1.721, 2.691], [-1.709, 0.408, -1.541], [-0.862, 2.408, -0.512], [1.804, 1.404, -1.125], [0.978, 1.296, -2.674], [2.404, -0.676, -2.485], [1.8, -1.011, -0.843]],
 "forces": [[1.847, 2.11, 1.98], [0.022, -0.073, 0.338], [0.098, 0.005, -0.069], [-0.026, 0.013, -0.025], [0.014, 0.017, 0.017], [-0.003, 0.019, -0.011], [0.05, -0.02, -0.004], [-0.009, -0.002, -0.003], [-2.19, -2.305, -2.438], [0.087, 0.138, 0.1], [0.157, 0.109, 0.1], [-0.009, -0.011, -0.005], [-0.001, 0.003, 0.002], [-0.007, -0.007, -0.004], [0.002, -0.007, 0.013], [-0.028, 0.004, 0.017], [-0.003, 0.006, -0.009]]}

COc1ccc([C@H](O)[C@@H](O)C[SiH3])cc1

{"atoms": ["C", "O", "C", "C", "C", "C", "C", "O", "C", "O", "C", "Si", "C", "C", "H", "H", "H", "H", "H", "H", "H", "H", "H", "H", "H", "H", "H", "H", "H", "H"],
 "positions": [[2.633, -2.154, -3.498], [1.236, -2.066, -3.295], [0.802, -1.14, -2.402], [-0.58, -1.085, -2.208], [-1.117, -0.174, -1.315], [-0.297, 0.697, -0.595], [-0.882, 1.645, 0.416], [-0.265, 2.933, 0.37], [-0.67, 1.173, 1.851], [-1.197, 2.134, 2.751], [-1.347, -0.149, 2.153], [-1.267, -0.586, 3.977], [1.075, 0.637, -0.802], [1.634, -0.271, -1.7], [3.034, -1.221, -3.898], [2.781, -2.949, -4.221], [3.152, -2.403, -2.571], [-1.158, -1.708, -2.722], [-2.189, -0.139, -1.171], [-1.961, 1.742, 0.253], [-0.367, 3.286, -0.516], [0.413, 1.075, 2.003], [-0.87, 2.992, 2.46], [-0.871, -0.945, 1.579], [-2.394, -0.106, 1.841], [-1.605, -2.017, 4.137], [-2.209, 0.203, 4.788], [0.109, -0.374, 4.474], [1.724, 1.314, -0.261], [2.703, -0.288, -1.838]],
 "forces": [[0.005, -0.016, -0.035], [-0.009, 0.003, 0.002], [0.039, 0.09, 0.081], [2.237, 2.349, 1.951], [0.072, 0.05, 0.029], [-0.03, 0.013, 0.017], [-0.002, -0.001, 0.006], [0.0, -0.001, 0.003], [-0.005, 0.006, -0.006], [0.007, 0.018, -0.016], [-0.007, -0.003, 0.006], [0.001, 0.009, 0.013], [0.029, 0.006, 0.002], [0.003, -0.025, -0.025], [-0.003, 0.0, 0.007], [-0.006, 0.012, 0.009], [0.002, 0.0, 0.01], [-2.315, -2.465, -2.037], [-0.011, -0.005, -0.008], [0.01, -0.007, 0.002], [-0.003, 0.002, -0.009], [0.003, 0.002, -0.004], [-0.005, -0.015, 0.013], [0.002, -0.005, -0.008], [0.005, -0.001, 0.005], [0.001, -0.001, -0.001], [0.003, -0.005, -0.004], [-0.008, -0.002, -0.003], [-0.014, -0.008, -0.007], [-0.002, 0.001, 0.005]]}

NC(=O)[C@H](N)C[SiH3]

{"atoms": ["N", "C", "O", "C", "N", "C", "Si", "H", "H", "H", "H", "H", "H", "H", "H", "H", "H"],
 "positions": [[1.208, -0.575, 1.932], [0.043, -0.451, 1.266], [-1.008, -0.109, 1.783], [0.101, -0.739, -0.228], [1.37, -1.369, -0.601], [-0.083, 0.572, -0.986], [-1.621, 1.582, -0.57], [2.039, -0.783, 1.409], [1.243, -0.316, 2.899], [-0.763, -1.379, -0.429], [1.338, -2.368, -0.437], [1.541, -1.238, -1.589], [-0.133, 0.349, -2.056], [0.802, 1.197, -0.841], [-1.475, 2.367, 0.665], [-1.799, 2.631, -1.806], [-2.819, 0.726, -0.524]],
 "forces": [[0.001, -0.015, -0.025], [0.02, 0.003, 0.016], [-0.028, 0.02, -0.009], [0.001, -0.033, 0.019], [-0.001, 0.008, -0.018], [0.003, 0.061, -0.066], [-0.189, 1.098, -1.328], [0.005, -0.002, -0.007], [-0.003, 0.011, 0.024], [-0.013, -0.007, 0.001], [-0.007, 0.006, 0.003], [0.003, 0.001, 0.002], [-0.002, 0.002, 0.015], [-0.004, 0.004, 0.002], [-0.008, 0.025, -0.041], [0.212, -1.225, 1.447], [0.01, 0.042, -0.035]]}

CO[SiH2]CO

{"atoms": ["C", "O", "Si", "C", "O", "H", "H", "H", "H", "H", "H", "H", "H"],
 "positions": [[-1.15, -1.75, -0.607], [-0.514, -0.734, 0.148], [0.678, 0.206, -0.478], [0.962, 1.468, 0.871], [-0.286, 2.023, 1.301], [-1.633, -1.334, -1.494], [-1.906, -2.215, 0.019], [-0.435, -2.513, -0.918], [1.891, -0.592, -0.766], [0.213, 0.828, -1.737], [1.567, 2.3, 0.509], [1.504, 1.026, 1.713], [-0.952, 1.217, 1.453]],
 "forces": [[-0.04, 0.005, -0.009], [-0.001, -0.012, 0.004], [0.007, 0.038, -0.001], [-0.026, -0.077, 0.008], [-2.234, -2.535, 0.517], [0.014, -0.004, 0.014], [0.003, 0.004, -0.001], [0.011, -0.009, -0.001], [0.004, -0.01, -0.001], [-0.001, -0.007, 0.005], [-0.024, 0.016, 0.002], [0.012, -0.015, 0.005], [2.275, 2.604, -0.541]]}

CO[C@H](Cc1ccc(C(F)(F)F)cc1)N=O

{"atoms": ["C", "O", "C", "C", "C", "C", "C", "C", "C", "F", "F", "F", "C", "C", "N", "O", "H", "H", "H", "H", "H", "H", "H", "H", "H", "H"],
 "positions": [[-1.98, 1.273, 2.562], [-1.793, 1.428, 1.163], [-2.309, 0.396, 0.411], [-1.666, 0.397, -0.969], [-0.223, -0.018, -0.913], [0.764, 0.882, -0.51], [2.092, 0.486, -0.428], [2.444, -0.82, -0.753], [3.87, -1.263, -0.62], [4.174, -2.238, -1.484], [4.728, -0.26, -0.833], [4.127, -1.74, 0.607], [1.473, -1.728, -1.156], [0.146, -1.324, -1.234], [-3.801, 0.473, 0.174], [-4.315, 1.447, 0.657], [-1.346, 0.087, 3.016], [-3.037, 1.248, 2.823], [-1.516, 2.133, 3.033], [-2.178, -0.581, 0.897], [-1.764, 1.407, -1.371], [-2.23, -0.277, -1.612], [0.486, 1.894, -0.257], [2.852, 1.189, -0.124], [1.752, -2.739, -1.418], [-0.608, -2.028, -1.558]],
 "forces": [[1.643, -2.818, 0.665], [0.045, -0.214, 0.597], [-0.078, -0.093, -0.102], [-0.013, 0.032, -0.004], [0.033, -0.023, 0.008], [0.027, -0.03, -0.005], [-0.046, -0.021, -0.021], [0.032, 0.03, 0.015], [-0.012, -0.018, -0.027], [-0.002, 0.005, 0.005], [-0.001, 0.004, 0.007], [0.004, 0.004, 0.01], [-0.035, -0.044, -0.016], [0.028, 0.041, 0.007], [0.036, 0.024, 0.012], [-0.017, -0.008, 0.009], [-1.965, 3.598, -1.33], [0.112, -0.332, 0.055], [0.193, -0.225, 0.07], [0.025, 0.041, 0.032], [0.003, 0.0, -0.007], [-0.005, 0.0, -0.001], [-0.004, 0.024, 0.004], [0.013, 0.018, 0.01], [-0.001, 0.023, 0.01], [-0.017, -0.019, -0.003]]}

C#Cc1cc(CCO)on1

{"atoms": ["C", "C", "C", "C", "C", "C", "C", "O", "O", "N", "H", "H", "H", "H", "H", "H", "H"],
 "positions": [[-3.847, -0.337, 2.063], [-2.825, 0.026, 1.539], [-1.619, 0.407, 0.886], [-0.99, -0.232, -0.22], [0.112, 0.525, -0.445], [1.257, 0.418, -1.383], [2.466, -0.234, -0.713], [2.21, -1.574, -0.344], [0.157, 1.534, 0.449], [-0.943, 1.46, 1.291], [-4.749, -0.641, 2.535], [-1.32, -1.101, -0.757], [1.528, 1.414, -1.735], [0.958, -0.183, -2.24], [2.837, 0.481, 0.322], [3.293, -0.269, -1.417], [1.537, -1.576, 0.341]],
 "forces": [[-0.035, -0.006, 0.015], [0.01, 0.001, -0.007], [0.007, 0.006, 0.008], [0.012, 0.002, -0.021], [-0.038, 0.008, 0.035], [0.077, 0.142, 0.228], [0.813, 1.541, 2.638], [0.107, 0.31, 0.01], [0.001, -0.005, -0.027], [-0.001, -0.004, 0.0], [0.014, 0.004, -0.005], [0.001, -0.007, 0.002], [0.011, -0.02, 0.011], [0.018, -0.051, -0.013], [-1.055, -2.014, -3.028], [0.08, 0.086, 0.165], [-0.021, 0.009, -0.011]]}